## Calculated conformers (isolated molecules, atoms numbered as in the SMILES, hydrogens last, ±0.1 kcal/mol)

### COC(=O)[C@H]1O[C@@H]1B(O)O

conformer: shape, ΔE (kcal/mol)
1: C1-O2-C3-O4 -1°; O2-C3-C5-O6 152°; O6-C7-B8-O9 -5°; C7-B8-O9-H16 5°; C7-B8-O10-H17 179°; hydrogen bond O9-H···O6 2.27 Å, 0.00
2: C1-O2-C3-O4 0°; O2-C3-C5-O6 -28°; O6-C7-B8-O9 174°; C7-B8-O9-H16 180°; C7-B8-O10-H17 5°; hydrogen bond O10-H···O6 2.28 Å, 0.20
3: C1-O2-C3-O4 -1°; O2-C3-C5-O6 -27°; O6-C7-B8-O9 176°; C7-B8-O9-H16 0°; C7-B8-O10-H17 5°; hydrogen bond O10-H···O6 2.27 Å, 2.65
4: C1-O2-C3-O4 0°; O2-C3-C5-O6 -25°; O6-C7-B8-O9 151°; C7-B8-O9-H16 178°; C7-B8-O10-H17 -179°, 5.64

### COC(=O)[C@H]1O[C@@H]1C

1: C1-O2-C3-O4 -1°; O2-C3-C5-O6 150°, 0.00
2: C1-O2-C3-O4 0°; O2-C3-C5-O6 -27°, 0.12
3: C1-O2-C3-O4 177°; O2-C3-C5-O6 68°, 8.35

### COC(=O)[C@H]1O[C@@H]1CC#N

1: C1-O2-C3-O4 -1°; O2-C3-C5-O6 148°; O6-C7-C8-C9 -161°, 0.00
2: C1-O2-C3-O4 -1°; O2-C3-C5-O6 -31°; O6-C7-C8-C9 -163°, 0.39
3: C1-O2-C3-O4 -1°; O2-C3-C5-O6 -28°; O6-C7-C8-C9 83°, 0.80
4: C1-O2-C3-O4 0°; O2-C3-C5-O6 147°; O6-C7-C8-C9 81°, 0.80

### COC(=O)[C@H]1O[C@H]1CF

1: C1-O2-C3-O4 -2°; O2-C3-C5-O6 162°; O6-C7-C8-F9 163°, 0.00
2: C1-O2-C3-O4 -1°; O2-C3-C5-O6 157°; O6-C7-C8-F9 -91°, 0.30
3: C1-O2-C3-O4 5°; O2-C3-C5-O6 22°; O6-C7-C8-F9 50°, 2.54

### COC(=O)[C@H]1O[C@@H]1CF

1: C1-O2-C3-O4 -1°; O2-C3-C5-O6 149°; O6-C7-C8-F9 85°, 0.00
2: C1-O2-C3-O4 -1°; O2-C3-C5-O6 150°; O6-C7-C8-F9 -161°, 0.01
3: C1-O2-C3-O4 -1°; O2-C3-C5-O6 -30°; O6-C7-C8-F9 -163°, 0.28
4: C1-O2-C3-O4 176°; O2-C3-C5-O6 70°; O6-C7-C8-F9 -53°, 7.89
5: C1-O2-C3-O4 -173°; O2-C3-C5-O6 -179°; O6-C7-C8-F9 -153°, 8.51

### COC(=O)[C@H]1O[C@H]1Oc1ccccc1

1: C1-O2-C3-O4 2°; O2-C3-C5-O6 -2°; O6-C7-O8-C9 -84°; C7-O8-C9-C10 -162°, 0.00
2: C1-O2-C3-O4 -2°; O2-C3-C5-O6 180°; O6-C7-O8-C9 -85°; C7-O8-C9-C10 -162°, 0.47
3: C1-O2-C3-O4 2°; O2-C3-C5-O6 -7°; O6-C7-O8-C9 164°; C7-O8-C9-C10 -19°, 1.54
4: C1-O2-C3-O4 -4°; O2-C3-C5-O6 172°; O6-C7-O8-C9 148°; C7-O8-C9-C10 -178°, 1.86